# Reaction enthalpies from bond strengths, calculated (gas phase, 298.15 K, bond dissociation enthalpies in kJ/mol, ±2 kJ/mol)

CN(C)C1CCCC(C#N)C1 + O → N#CO + CN(C)C1CCCCC1; broken C-C in CN(C)C1CCCC(C#N)C1 506.2, O-H in O 496.4; formed C-O in N#CO 491.9, C-H in CN(C)C1CCCCC1 413.8; ΔH 1002.6 - 905.7 = 96.9 kJ/mol